Relaxed molecules, calculated positions (Å). Atoms in no particular order

| atom | x (Å) | y (Å) | z (Å) |
| --- | --- | --- | --- |
| H1 | 0.454 | -2.211 | 1.076 |
| H2 | -2.375 | -0.939 | -0.917 |
| H3 | -0.540 | 0.714 | 1.305 |
| H4 | 2.359 | 1.628 | 0.496 |
| C5 | -0.250 | -0.681 | -0.369 |
| C6 | 0.186 | 0.004 | 0.925 |
| H7 | 2.764 | -0.735 | 0.637 |
| C8 | -1.688 | 0.847 | -1.721 |
| C9 | -0.282 | -1.436 | 0.919 |
| C10 | -1.522 | -0.276 | -1.012 |
| H11 | 0.466 | 1.586 | -1.248 |
| H12 | 2.292 | 0.533 | 2.630 |
| H13 | -1.254 | -1.637 | 1.345 |
| H14 | 0.553 | -0.939 | -1.053 |
| H15 | -2.642 | 1.069 | -2.181 |
| S16 | -0.498 | 2.091 | -2.025 |
| Si17 | 1.975 | 0.383 | 1.196 |

SMILES: [SiH3][C@@H]1C[C@H]1/C=C\S

| atom | x (Å) | y (Å) | z (Å) |
| --- | --- | --- | --- |
| C1 | 3.973 | -2.526 | 0.599 |
| O2 | -0.856 | 1.107 | 1.132 |
| H3 | -0.567 | 0.643 | -2.107 |
| H4 | 1.497 | -2.929 | 1.491 |
| C5 | -1.131 | 1.434 | -0.207 |
| H6 | -0.707 | 1.846 | 3.000 |
| C7 | 2.872 | -0.863 | -0.823 |
| C8 | -2.652 | 1.515 | -0.380 |
| H9 | 1.785 | 0.547 | -2.006 |
| H10 | -2.030 | 2.566 | 2.050 |
| N11 | -3.059 | 0.291 | -0.873 |
| C12 | 1.720 | -0.209 | -1.234 |
| H13 | 3.829 | -0.624 | -1.263 |
| H14 | -0.542 | -1.750 | 0.757 |
| C15 | 1.552 | -2.164 | 0.732 |
| O16 | -2.147 | -1.708 | -1.555 |
| H17 | -0.654 | 2.375 | -0.489 |
| C18 | -2.019 | -0.565 | -1.205 |
| C19 | -1.001 | 2.207 | 2.021 |
| C20 | 2.788 | -1.843 | 0.165 |
| H21 | -0.343 | 3.025 | 1.720 |
| N22 | 4.929 | -3.074 | 0.955 |
| O23 | -3.375 | 2.430 | -0.078 |
| H24 | -4.028 | 0.025 | -0.953 |
| C25 | -0.732 | 0.250 | -1.099 |
| C26 | 0.411 | -1.499 | 0.316 |
| C27 | 0.484 | -0.513 | -0.668 |

SMILES: CO[C@@H]1C(=O)NC(=O)[C@@H]1c1ccc(C#N)cc1

| atom | x (Å) | y (Å) | z (Å) |
| --- | --- | --- | --- |
| C1 | 1.439 | 1.281 | 0.188 |
| H2 | -2.831 | -2.320 | 0.863 |
| C3 | -1.484 | 0.823 | -0.902 |
| O4 | 3.692 | 2.038 | 0.547 |
| H5 | -2.848 | 0.345 | -2.486 |
| H6 | 2.970 | -1.535 | 1.202 |
| H7 | -4.457 | -2.460 | -0.919 |
| C8 | 1.712 | -0.842 | -1.026 |
| C9 | -2.957 | -1.093 | -0.895 |
| N10 | -3.894 | -1.904 | -1.541 |
| H11 | -1.124 | 1.713 | -1.404 |
| H12 | 1.677 | -0.263 | -1.947 |
| C13 | 0.127 | 1.299 | 0.979 |
| C14 | 2.242 | -0.734 | 1.319 |
| H15 | -0.174 | 2.343 | 1.054 |
| H16 | 1.223 | 1.604 | -0.834 |
| H17 | 1.285 | -1.180 | 1.608 |
| H18 | -4.465 | -1.419 | -2.212 |
| C19 | -1.474 | -0.660 | 0.964 |
| C20 | 2.407 | 2.347 | 0.731 |
| H21 | 0.724 | -1.280 | -0.850 |
| O22 | 2.049 | 3.378 | 1.229 |
| H23 | 2.581 | -0.079 | 2.121 |
| H24 | 3.662 | 1.133 | 0.166 |
| H25 | 2.432 | -1.650 | -1.154 |
| N26 | 2.160 | 0.011 | 0.069 |
| H27 | 0.307 | 0.960 | 1.999 |
| C28 | -2.460 | 0.055 | -1.517 |
| C29 | -0.962 | 0.476 | 0.345 |
| C30 | -2.455 | -1.439 | 0.359 |
| H31 | -1.105 | -0.947 | 1.941 |

SMILES: CN(C)[C@@H](Cc1ccc(N)cc1)C(=O)O

| atom | x (Å) | y (Å) | z (Å) |
| --- | --- | --- | --- |
| H1 | 1.774 | 0.206 | -3.889 |
| H2 | -0.911 | -2.751 | 3.758 |
| H3 | -2.132 | 2.843 | -1.042 |
| H4 | -1.324 | 3.434 | 0.418 |
| C5 | -0.123 | -0.291 | 1.534 |
| H6 | -0.575 | -0.507 | -1.067 |
| H7 | 1.585 | -0.343 | 0.237 |
| C8 | 1.447 | -2.137 | 1.401 |
| C9 | -1.192 | 2.843 | -0.485 |
| H10 | 0.103 | 0.734 | -4.176 |
| Cl11 | 1.268 | -4.363 | 2.920 |
| C12 | -0.580 | 0.547 | -1.355 |
| H13 | -0.442 | 3.333 | -1.108 |
| H14 | -0.824 | 1.741 | 1.892 |
| H15 | 0.393 | -0.853 | -3.484 |
| H16 | -1.670 | -0.519 | 3.006 |
| C17 | 0.738 | -2.800 | 2.393 |
| C18 | 0.758 | 0.173 | -3.508 |
| C19 | -0.763 | 1.443 | -0.166 |
| C20 | -0.380 | -2.224 | 2.980 |
| C21 | -0.798 | -0.971 | 2.551 |
| H22 | 2.329 | -2.591 | 0.975 |
| C23 | -0.591 | 1.037 | 1.099 |
| C24 | 0.699 | 0.793 | -2.136 |
| H25 | -1.421 | 0.672 | -2.045 |
| O26 | 1.618 | 1.437 | -1.681 |
| C27 | 1.015 | -0.884 | 0.980 |

SMILES: CC(=O)C/C(C)=C\c1ccc(Cl)cc1

| atom | x (Å) | y (Å) | z (Å) |
| --- | --- | --- | --- |
| H1 | -1.816 | 0.873 | 0.754 |
| H2 | -1.340 | -2.037 | -0.016 |
| C3 | -1.693 | 0.117 | -0.022 |
| O4 | 0.802 | 0.406 | 1.169 |
| H5 | -3.841 | -2.126 | -0.035 |
| C6 | 2.032 | 0.696 | -0.835 |
| C7 | 3.591 | 0.592 | 1.077 |
| O8 | 4.331 | 0.917 | -1.133 |
| C9 | -1.832 | -1.287 | 0.607 |
| C10 | -3.034 | -0.130 | -0.748 |
| H11 | 1.947 | 0.808 | -1.907 |
| C12 | 4.028 | 0.484 | 2.197 |
| H13 | -3.725 | 0.704 | -0.851 |
| H14 | -2.863 | -0.576 | -1.730 |
| C15 | -3.345 | -1.219 | 0.304 |
| C16 | -0.472 | 0.424 | -0.853 |
| H17 | -3.897 | -0.804 | 1.146 |
| H18 | 5.133 | 0.911 | -0.603 |
| C19 | 0.805 | 0.501 | -0.044 |
| H20 | -1.510 | -1.410 | 1.637 |
| H21 | -0.587 | 1.375 | -1.385 |
| H22 | 4.356 | 0.382 | 3.202 |
| C23 | 3.268 | 0.734 | -0.305 |
| H24 | -0.337 | -0.336 | -1.631 |

SMILES: C#C/C(O)=C\C(=O)CC1CCC1

| atom | x (Å) | y (Å) | z (Å) |
| --- | --- | --- | --- |
| O1 | -0.884 | 1.738 | 0.652 |
| H2 | -2.207 | -0.915 | 0.957 |
| C3 | 2.101 | 0.479 | -0.831 |
| H4 | -3.391 | -0.966 | 2.267 |
| H5 | 2.784 | 1.015 | -0.188 |
| C6 | -2.349 | -0.760 | 2.033 |
| H7 | -0.369 | -1.493 | -3.055 |
| C8 | 1.657 | -1.318 | -2.367 |
| O9 | -1.585 | -1.671 | 2.786 |
| C10 | 2.116 | -2.447 | -3.125 |
| S11 | 0.717 | 0.727 | 2.496 |
| H12 | -2.822 | 1.342 | 1.950 |
| H13 | -0.065 | 2.848 | -0.794 |
| C14 | 0.316 | -0.937 | -2.434 |
| H15 | -1.159 | 0.458 | -1.753 |
| C16 | -0.721 | 1.104 | 1.813 |
| H17 | 3.586 | -0.919 | -1.515 |
| C18 | -0.120 | 0.157 | -1.703 |
| C19 | 2.552 | -0.609 | -1.566 |
| N20 | 2.484 | -3.356 | -3.741 |
| C21 | -2.049 | 0.705 | 2.379 |
| H22 | 1.060 | 2.450 | 0.530 |
| C23 | 0.282 | 2.064 | -0.125 |
| C24 | 0.768 | 0.870 | -0.898 |
| H25 | -0.667 | -1.378 | 2.771 |
| H26 | -2.036 | 0.812 | 3.461 |

SMILES: N#Cc1ccc(COC(=S)CCO)cc1